Bond dissociation enthalpies (calculated, gas phase, 298.15 K, some bonds left out, ±0.4 kcal/mol)

C#CC=COCF:

| bond | radicals formed | bond dissociation enthalpy (kcal/mol) |
| --- | --- | --- |
| C-C | [C]#C + [CH]=COCF | 139.6 |
| C-O | [CH]=CC#C + [O]CF | 98.7 |
| C-O | C#CC=C[O] + [CH2]F | 64.5 |
| C-F | C#CC=CO[CH2] + fluorine atom ([F]) | 115.2 |
| C-H | [C]#CC=COCF + hydrogen atom ([H]) | 127.7 |
| C-H | C#C[C]=COCF + hydrogen atom ([H]) | 102.9 |
| C-H | C#CC=[C]OCF + hydrogen atom ([H]) | 111.9 |
| C-H | C#CC=CO[CH]F + hydrogen atom ([H]) | 100.1 |

NCOCC(=O)O:

| bond | radicals formed | bond dissociation enthalpy (kcal/mol) |
| --- | --- | --- |
| C-N | amino radical ([NH2]) + [CH2]OCC(=O)O | 89.5 |
| C-O | [CH2]N + [O]CC(=O)O | 85.2 |
| C-O | NC[O] + [CH2]C(=O)O | 79.1 |
| C-C | [CH2]OCN + O=[C]O | 86.9 |
| C-O | NCOC[C]=O + hydroxyl radical ([OH]) | 108.4 |
| N-H | [NH]COCC(=O)O + hydrogen atom ([H]) | 101.8 |
| C-H | N[CH]OCC(=O)O + hydrogen atom ([H]) | 95.9 |
| C-H | NCO[CH]C(=O)O + hydrogen atom ([H]) | 87.3 |

CC(C=O)=CCCl:

| bond | radicals formed | bond dissociation enthalpy (kcal/mol) |
| --- | --- | --- |
| C-C | methyl radical ([CH3]) + O=C[C]=CCCl | 102.1 |
| C-C | C[C]=CCCl + formyl radical ([CH]=O) | 94.8 |
| C-C | [CH]=C(C)C=O + [CH2]Cl | 99.3 |
| C-H | [CH2]C(C=O)=CCCl + hydrogen atom ([H]) | 89.5 |
| C-H | CC([C]=O)=CCCl + hydrogen atom ([H]) | 90.7 |
| C-H | CC(=[C]CCl)C=O + hydrogen atom ([H]) | 110.8 |
| C-H | CC(C=O)=C[CH]Cl + hydrogen atom ([H]) | 80.2 |

C=C(O)CCN:

| bond | radicals formed | bond dissociation enthalpy (kcal/mol) |
| --- | --- | --- |
| C-O | C=[C]CCN + hydroxyl radical ([OH]) | 112.1 |
| C-C | C=[C]O + [CH2]CN | 105.3 |
| C-C | [CH2]C(=C)O + [CH2]N | 73.4 |
| C-N | [CH2]CC(=C)O + amino radical ([NH2]) | 89.2 |
| C-H | [CH]=C(O)CCN + hydrogen atom ([H]) | 115.0 |
| O-H | C=C([O])CCN + hydrogen atom ([H]) | 86.4 |
| C-H | C=C(O)[CH]CN + hydrogen atom ([H]) | 86.8 |
| C-H | C=C(O)C[CH]N + hydrogen atom ([H]) | 94.9 |
| N-H | C=C(O)CC[NH] + hydrogen atom ([H]) | 100.6 |

COc1ccc(N)s1:

| bond | radicals formed | bond dissociation enthalpy (kcal/mol) |
| --- | --- | --- |
| C-O | methyl radical ([CH3]) + Nc1ccc([O])s1 | 41.5 |
| C-O | methoxy radical (C[O]) + Nc1cc[c]s1 | 101.4 |
| C-N | COc1cc[c]s1 + amino radical ([NH2]) | 104.0 |
| C-H | [CH2]Oc1ccc(N)s1 + hydrogen atom ([H]) | 97.8 |
| C-H | COc1[c]cc(N)s1 + hydrogen atom ([H]) | 115.9 |
| C-H | COc1c[c]c(N)s1 + hydrogen atom ([H]) | 115.3 |
| N-H | COc1ccc([NH])s1 + hydrogen atom ([H]) | 77.3 |